Calculated tautomers (isolated molecules, 298.15 K, ±0.018 eV):

| tautomer A | tautomer B | ΔH (A to B) (eV) | ΔG (A to B) (eV) |
| --- | --- | --- | --- |
| O=CC1CC(=CO)CO1 | O=CC1COC(C=O)C1 | -0.373 | -0.345 |
| O=CC1COC(=CO)C1 | O=CC1COC(C=O)C1 | -0.211 | -0.197 |
| OC=C1COC(=CO)C1 | O=CC1COC(C=O)C1 | -0.576 | -0.569 |
| OC=C1COC(CO)C1 | O=CC1COC(CO)C1 | -0.374 | -0.362 |
| OC=C1COC(O)C1 | O=CC1COC(O)C1 | -0.371 | -0.372 |
| OC=C1COC(S)C1 | O=CC1COC(S)C1 | -0.380 | -0.377 |